Calculated enthalpies of isomers (gas phase, 298.15 K)

C10H15FO5S2 (±0.3 kcal/mol)

isomer                                                relative enthalpy (kcal/mol)
CO[C@@H]1CS[C@@H]2C[C@@H](C(=O)F)OC[C@]12S(C)(=O)=O   0.0
CO[C@@H]1CS[C@@H]2C[C@H](C(=O)F)OC[C@]12S(C)(=O)=O    1.1
CO[C@@H]1CS[C@H]2C[C@@H](C(=O)F)OC[C@@]21S(C)(=O)=O   8.9
CO[C@@H]1CS[C@@H]2C[C@@H](C(=O)F)OC[C@@]12S(C)(=O)=O  9.2

C14H23F2N5OS2 (±0.3 kcal/mol)

isomer                                             relative enthalpy (kcal/mol)
OCCN1[C@@H](CSc2ncns2)CCC[C@H]2[C@@H]1CNCN2C(F)F   0.0
OCCN1[C@@H](CSc2ncns2)CCC[C@H]2[C@H]1CNCN2C(F)F    5.8
OCCN1[C@@H](CSc2ncns2)CCC[C@@H]2[C@@H]1CNCN2C(F)F  5.8
OCCN1[C@@H](CSc2ncns2)CCC[C@@H]2[C@H]1CNCN2C(F)F   6.1

C10H14O3 (±0.2 kcal/mol)

isomer                             relative enthalpy (kcal/mol)
O=C(O)C[C@@H]1CC[C@@H](C2CC2)C1=O  0.0
O=C(O)C[C@@H]1CC[C@H](C2CC2)C1=O   0.5

C13H19NOS (±0.7 kcal/mol)

isomer                                              relative enthalpy (kcal/mol)
Nc1ccc(CS[C@@H]2CCCC[C@@H]2O)cc1                    0.0
COc1ccccc1N(C)[C@@H]1CCCSC1                         30.8
c1ccc(CS[C@@H]2CNCCCOC2)cc1                         32.1
C=C[C@@H]1CCC[C@@]23[C@H](C[C@@H]2C(N)=O)SC[C@H]13  37.1

C14H25F3N2OSi (±0.3 kcal/mol)

isomer                                                        relative enthalpy (kcal/mol)
C[Si](C)(C)O/N=C/[C@@H]1CC[C@@H]2CCNC[C@H](C(F)(F)F)[C@H]21   0.0
C[Si](C)(C)O/N=C/[C@@H]1CC[C@H]2CCNC[C@H](C(F)(F)F)[C@H]21    1.7
C[Si](C)(C)O/N=C/[C@@H]1CC[C@@H]2CCNC[C@H](C(F)(F)F)[C@@H]21  5.7
C[Si](C)(C)O/N=C\[C@@H]1CC[C@@H]2CCNC[C@H](C(F)(F)F)[C@@H]21  6.2

C12H12F3NO (±0.3 kcal/mol)

isomer                                 relative enthalpy (kcal/mol)
C/N=C(\C[C@@H]1CO1)c1ccc(C(F)(F)F)cc1  0.0
C/N=C(/C[C@@H]1CO1)c1ccc(C(F)(F)F)cc1  0.4